Tautomers (computed, gas phase, 298.15 K, ±0.9 to 3 kJ/mol)

tautomer A: tautomer B; ΔH (A to B) (kJ/mol); ΔG (A to B) (kJ/mol); B at equilibrium (%)
C=C(O)OCC=CN[N+](=O)[O-]: CC(=O)OCC=CN[N+](=O)[O-]; -128; -125; >99
O=NCBr: ON=CBr; -71; -68; >99
C=CC1C=C(O)C(O)CC1: C=CC1CCC(=O)C(O)C1; -49; -49; >99
C=CC1CCC(O)C(=O)C1: C=CC1CCC(=O)C(O)C1; 1; 1; 40
C=CC1CC=C(O)C(O)C1: C=CC1CCC(=O)C(O)C1; -50; -51; >99
C=CC1CCC(O)=C(O)C1: C=CC1CCC(=O)C(O)C1; -38; -36; >99
CC(=O)c1cccc(N=C(O)C=C(N)O)c1: CC(=O)c1cccc(NC(=O)CC(N)=O)c1; -86; -90; >99
C=C(O)c1cccc(N=C(O)CC(N)=O)c1: CC(=O)c1cccc(NC(=O)CC(N)=O)c1; -107; -109; >99
C=C(O)c1cccc(N=C(O)CC(=N)O)c1: CC(=O)c1cccc(NC(=O)CC(N)=O)c1; -161; -163; >99
C=C(O)c1cccc(NC(O)=CC(=N)O)c1: CC(=O)c1cccc(NC(=O)CC(N)=O)c1; -161; -166; >99
C=C(C)C=C(O)OOC: C=C(C)CC(=O)OOC; -78; -77; >99
COC(N)C(O)=NCCN: COC(N)C(=O)NCCN; -55; -61; >99
COC(N)=C(O)NCCN: COC(N)C(=O)NCCN; -108; -113; >99
COC(=N)C(O)NCCN: COC(N)C(=O)NCCN; -50; -58; >99
N=C(O)c1cscc1F: NC(=O)c1cscc1F; -51; -53; >99
c1[nH]nc2c1CCOC2: c1n[nH]c2c1CCOC2; 5; 5; 11